## Computed electron affinities of radicals (gas phase, 298.15 K, from a machine-learned potential, ±0.5 kcal/mol)

radical: anion | electron affinity (kcal/mol)
- [CH2]S(=O)(=O)c1cnc(N(C)C)nc1: [CH2-]S(=O)(=O)c1cnc(N(C)C)nc1 | 56.5
- O=C[CH]Cc1cccc(-c2ccccc2)c1: O=C[CH-]Cc1cccc(-c2ccccc2)c1 | 48.5
- [C]#CCOO: [C-]#CCOO | 81.3
- C#CCO[O]: C#CCO[O-] | 35.1
- C=CC([CH]C(=O)O)OCC=CP(C)C: C=CC([CH-]C(=O)O)OCC=CP(C)C | 50.6
- C=CC(CC([O])=O)OCC=CP(C)C: C=CC(CC(=O)[O-])OCC=CP(C)C | 84.2
- COC(=O)[C](N)CO: COC(=O)[C-](N)CO | 28.8
- COC(=O)C([NH])CO: COC(=O)C([NH-])CO | 39.2
- COC(=O)C(N)C[O]: COC(=O)C(N)C[O-] | 55.4
- CSCC[CH]C(N)=O: CSCC[CH-]C(N)=O | 38.4
- CSCCCC([NH])=O: CSCCCC([NH-])=O | 68.7
- [NH]C(=O)C1CCN1: [NH-]C(=O)C1CCN1 | 71.4
- NC(=O)[C]1CCN1: NC(=O)[C-]1CCN1 | 20.1
- NC(=O)C1CC[N]1: NC(=O)C1CC[N-]1 | 29.4
- C[Si](C)(C)CN(C=O)C[CH]C#N: C[Si](C)(C)CN(C=O)C[CH-]C#N | 52.4
- [CH2]C(=O)NC1CCOC1: [CH2-]C(=O)NC1CCOC1 | 38.8
- CC(=O)[N]C1CCOC1: CC(=O)[N-]C1CCOC1 | 66.1